Bonds broken and formed, calculated (gas phase, 298.15 K, bond dissociation enthalpies in kJ/mol, from a machine-learned potential, ±2 kJ/mol):

CC1CCN(C=O)CC1 + CCl -> CC + O=CN1CCC(Cl)CC1
Broken: C-C in CC1CCN(C=O)CC1 375.0, C-Cl in CCl 349.7
Formed: C-C in CC 376.5, C-Cl in O=CN1CCC(Cl)CC1 357.6
ΔH = 724.7 - 734.1 = -9.4 kJ/mol

CC(=O)c1cccc(NC(=O)CC(N)=O)c1 + F -> CC(=O)c1cccc(F)c1 + NC(=O)CC(N)=O
Broken: C-N in CC(=O)c1cccc(NC(=O)CC(N)=O)c1 474.9, F-H in F 570.3
Formed: C-F in CC(=O)c1cccc(F)c1 528.3, N-H in NC(=O)CC(N)=O 477.9
ΔH = 1045.2 - 1006.2 = 39.0 kJ/mol

OCCCC1CC1 + CCl -> CCCC1CC1 + OCCl
Broken: C-C in OCCCC1CC1 361.2, C-Cl in CCl 349.7
Formed: C-C in CCCC1CC1 374.1, C-Cl in OCCl 348.1
ΔH = 710.9 - 722.2 = -11.3 kJ/mol

C=C(C)CC(=O)OOC + O -> C=C(C)CC(=O)OO + CO
Broken: O-O in C=C(C)CC(=O)OOC 152.7, O-H in O 496.4
Formed: O-O in C=C(C)CC(=O)OO 191.4, O-H in CO 438.1
ΔH = 649.1 - 629.5 = 19.6 kJ/mol